Distorted molecules: calculated positions (Å) and forces (eV/Å, ±0.009); atoms in the order of the SMILES, hydrogens last

C=C(C)[C@H]1O[C@@H]1c1ccco1:

Energy above the relaxed shape: 0.43 eV

atom x y z Fx Fy Fz
C1 1.88 -2.39 -0.93 -1.16 -1.08 -4.02
C2 0.69 -1.84 -1.11 -0.67 0.77 1.71
C3 -0.23 -1.96 -2.25 2.19 0.19 -3.21
C4 0.12 -1.02 0.00 -1.60 -0.55 0.00
O5 0.92 -0.84 1.16 0.31 -0.25 0.57
C6 0.67 0.29 0.36 -0.23 0.67 -0.28
C7 -0.13 1.36 0.95 -0.30 0.01 0.04
C8 -0.82 1.44 2.10 -0.68 0.39 0.42
C9 -1.47 2.74 2.08 -0.07 -0.18 1.02
C10 -1.08 3.32 0.94 -0.42 1.69 -0.83
O11 -0.28 2.50 0.21 0.39 -0.39 0.03
H12 2.27 -2.97 -1.78 0.03 0.14 0.56
H13 2.44 -2.26 -0.11 1.71 0.44 2.73
H14 0.28 -2.61 -3.06 -0.94 0.79 1.14
H15 -1.16 -2.39 -2.01 -1.22 -0.55 0.44
H16 -0.40 -0.97 -2.76 0.02 -0.77 0.64
H17 -0.97 -1.17 0.23 1.19 0.12 -0.30
H18 1.48 0.65 -0.23 0.71 0.06 -0.35
H19 -0.92 0.70 2.88 0.20 0.01 -0.21
H20 -2.07 3.20 2.87 0.33 -0.35 -0.54
H21 -1.27 4.32 0.50 0.20 -1.15 0.42

CC#CCN(C)/C=C/CCl:

Energy above the relaxed shape: 0.26 eV

atom x y z Fx Fy Fz
C1 -0.48 -2.53 -2.82 0.81 -0.62 0.13
C2 0.25 -1.41 -2.21 -0.82 -0.84 -0.58
C3 0.82 -0.50 -1.70 0.47 0.56 0.59
C4 1.48 0.60 -1.00 0.17 1.00 -0.25
N5 0.66 1.24 0.04 -0.31 0.51 -1.47
C6 -0.53 1.89 -0.50 -0.27 -0.48 1.20
C7 0.51 0.54 1.20 3.65 -0.39 -2.25
C8 -0.51 0.51 1.98 -3.20 -0.34 3.35
C9 -0.45 -0.21 3.30 -1.32 0.35 0.07
Cl10 -0.39 0.94 4.73 0.07 -0.21 -0.43
H11 -1.31 -2.84 -2.21 -0.09 0.03 0.11
H12 -0.85 -2.30 -3.81 -0.13 0.28 -0.26
H13 0.20 -3.39 -2.93 -0.35 0.33 0.10
H14 1.73 1.39 -1.75 -0.11 -0.47 0.55
H15 2.42 0.29 -0.55 -0.06 -0.10 0.00
H16 -1.36 1.19 -0.70 0.36 0.17 -0.08
H17 -0.89 2.60 0.26 -0.06 0.01 -0.02
H18 -0.28 2.46 -1.36 0.21 0.26 -0.76
H19 1.44 0.01 1.41 -0.39 -0.08 0.39
H20 -1.42 1.06 1.77 0.21 -0.20 0.03
H21 -1.33 -0.83 3.53 0.35 0.48 -0.37
H22 0.40 -0.84 3.40 0.82 -0.26 -0.03

C=C[C@H](OC(=O)CCOC)SC:

Energy above the relaxed shape: 4.93 eV

atom x y z Fx Fy Fz
C1 0.43 1.68 1.08 -1.16 0.78 -0.17
C2 1.45 1.08 1.69 -1.20 -5.40 -3.44
C3 1.72 -0.54 1.40 -9.16 3.68 5.19
O4 0.45 -0.99 0.58 2.30 0.53 3.19
C5 0.68 -1.12 -0.64 8.98 2.38 -5.72
O6 1.88 -0.81 -1.38 -5.79 -1.41 4.95
C7 -0.32 -1.63 -1.47 -3.85 -3.25 -1.96
C8 -0.79 -0.74 -2.51 2.29 6.42 -1.95
O9 -1.24 0.49 -1.75 -0.11 1.10 -2.27
C10 -1.56 1.66 -2.73 -2.58 -1.13 4.20
S11 1.57 -1.41 3.07 -0.73 0.71 -1.07
C12 -0.19 -0.85 3.64 2.25 -1.32 -0.75
H13 -0.44 1.39 0.41 1.78 -0.47 1.08
H14 0.38 2.71 1.34 -0.13 0.97 0.04
H15 2.25 1.44 2.19 1.60 1.58 1.55
H16 2.54 -0.77 0.98 5.64 -1.73 -3.36
H17 -1.23 -1.90 -0.94 -0.09 -0.06 0.65
H18 -0.06 -2.56 -1.98 0.59 0.00 0.30
H19 -1.59 -0.92 -3.17 -1.21 -1.52 -0.35
H20 0.04 -0.27 -3.28 -1.37 -1.66 2.07
H21 -0.70 1.99 -3.22 1.02 -0.04 -0.94
H22 -2.44 1.26 -3.37 1.58 1.15 0.86
H23 -1.86 2.55 -1.95 0.36 -2.38 -2.21
H24 -0.25 -1.33 4.62 -0.49 -0.36 -0.55
H25 -0.83 -1.20 2.80 0.00 0.58 1.13
H26 -0.08 0.19 3.84 -0.51 0.85 -0.45

O/N=C(\Cc1ccc(Cl)cc1)c1ccc(Cl)cc1:

Energy above the relaxed shape: 0.29 eV

atom x y z Fx Fy Fz
O1 -1.48 1.66 -2.54 -0.01 0.00 -0.01
N2 -1.47 0.31 -2.14 0.00 0.00 0.01
C3 -0.41 0.01 -1.49 0.00 -0.02 -0.04
C4 0.69 0.98 -1.19 -0.12 -0.04 -0.10
C5 0.58 1.62 0.18 1.64 -0.12 0.21
C6 -0.66 2.01 0.68 0.30 0.03 0.13
C7 -0.76 2.62 1.93 0.04 -0.01 -0.01
C8 0.39 2.83 2.68 0.06 -0.12 -0.24
Cl9 0.27 3.59 4.23 0.03 -0.02 -0.02
C10 1.63 2.45 2.19 0.96 -0.72 -1.23
C11 1.79 1.82 0.92 -6.19 1.99 2.48
C12 -0.32 -1.39 -1.01 -0.02 0.01 -0.01
C13 -1.13 -2.39 -1.57 0.01 -0.03 0.03
C14 -1.05 -3.69 -1.11 -0.03 0.03 -0.04
C15 -0.16 -4.01 -0.09 0.01 -0.01 0.03
Cl16 -0.06 -5.64 0.48 0.00 0.00 0.00
C17 0.65 -3.04 0.47 0.01 0.01 0.00
C18 0.57 -1.73 0.00 0.01 0.01 0.01
H19 -2.30 1.71 -3.03 0.01 0.00 0.01
H20 1.65 0.46 -1.26 -0.01 0.00 -0.01
H21 0.68 1.76 -1.95 -0.01 0.00 -0.01
H22 -1.56 1.85 0.10 0.04 -0.02 -0.03
H23 -1.72 2.92 2.32 -0.02 0.00 0.01
H24 2.52 2.62 2.79 -0.05 0.08 0.14
H25 2.68 1.54 0.57 3.35 -1.05 -1.30
H26 -1.82 -2.13 -2.36 -0.01 0.00 -0.01
H27 -1.67 -4.47 -1.54 0.00 0.00 0.00
H28 1.34 -3.30 1.26 0.00 -0.01 0.00
H29 1.19 -0.98 0.46 -0.01 -0.01 0.00

CNC(=O)CP(C)C:

Energy above the relaxed shape: 0.95 eV

atom x y z Fx Fy Fz
C1 -2.90 -0.65 0.44 3.50 1.81 -1.13
N2 -1.45 -0.69 0.97 -1.30 -1.06 -3.33
C3 -0.35 -1.00 0.18 -2.89 0.38 1.95
O4 -0.54 -1.38 -0.94 0.16 -0.58 -2.34
C5 0.97 -0.86 0.79 1.03 -0.75 2.12
P6 1.95 0.59 0.27 1.79 -0.29 -0.06
C7 2.14 0.26 -1.53 0.53 -4.08 0.84
C8 0.68 1.82 0.17 -2.44 1.19 -0.41
H9 -3.50 -0.33 1.27 -0.43 -0.27 0.12
H10 -3.12 -1.60 -0.03 -0.34 -0.06 0.21
H11 -2.89 0.17 -0.38 -0.36 -1.46 1.28
H12 -1.29 -0.37 1.85 0.40 1.07 2.85
H13 0.97 -0.88 1.92 -0.34 0.32 -1.29
H14 1.52 -1.76 0.55 0.21 0.04 -0.29
H15 2.59 1.00 -2.08 0.83 2.18 -1.03
H16 1.20 -0.07 -1.95 -0.35 0.14 -0.26
H17 2.86 -0.66 -1.71 -1.27 1.58 0.67
H18 0.23 2.12 1.16 0.41 -0.63 -1.21
H19 1.08 2.74 -0.26 0.24 -0.03 0.06
H20 -0.11 1.48 -0.60 0.62 0.48 1.27

O[C@H]1C[C@@H]1[SiH3]:

Energy above the relaxed shape: 3.39 eV

atom x y z Fx Fy Fz
O1 0.80 -1.20 -2.05 -1.32 -6.53 8.06
C2 0.10 -0.66 -0.89 -7.00 0.68 -9.58
C3 0.07 -1.16 0.35 3.76 -6.79 3.28
C4 0.49 0.20 0.20 1.74 0.74 0.08
Si5 -0.43 1.42 1.06 -2.43 4.03 -1.47
H6 0.97 -0.54 -2.55 1.85 7.36 -5.69
H7 -1.01 -0.62 -1.31 2.07 0.82 0.88
H8 -0.75 -1.38 0.85 -4.10 -0.84 1.67
H9 0.75 -2.04 0.43 0.21 1.18 0.70
H10 1.48 0.03 0.06 3.77 1.44 0.63
H11 -1.97 0.94 0.91 1.80 0.52 0.44
H12 -0.10 1.98 2.41 0.06 -0.86 -0.11
H13 -0.26 2.82 0.18 -0.42 -1.75 1.11